Calculated tautomers (isolated molecules, 298.15 K, from a machine-learned potential, ±3 kJ/mol):

{"tautomer_a": "Cc1ccc(C2CCC(c3ccco3)C2=O)cc1", "tautomer_b": "Cc1ccc(C2=C(O)C(c3ccco3)CC2)cc1", "delta_h_a_to_b_kj_per_mol": 19.6, "delta_g_a_to_b_kj_per_mol": 20.2}
{"tautomer_a": "Cc1ccc(C2CCC(c3ccco3)C2=O)cc1", "tautomer_b": "Cc1ccc(C2CCC(c3ccco3)=C2O)cc1", "delta_h_a_to_b_kj_per_mol": 8.1, "delta_g_a_to_b_kj_per_mol": 8.9}